Reaction thermochemistry, computed (gas phase, 298.15 K, machine-learned potential, ±0.04 eV)

reaction	type	reaction enthalpy (eV)
O=C(COc1ccccc1)ON=Cc1ccco1 + ClCl = O=C(COc1ccccc1Cl)ON=Cc1ccco1 + Cl	chlorination of the aromatic ring	-1.109